**Calculated bonds broken and formed (gas phase, 298.15 K, bond dissociation enthalpies in kcal/mol, ±0.5 kcal/mol)**

C=COCC=CC#N + Cl → C=COC(Cl)C=CC#N + [H][H]
Broken: C-H in C=COCC=CC#N 79.4, Cl-H in Cl 103.0
Formed: C-Cl in C=COC(Cl)C=CC#N 62.9, H-H in [H][H] 104.1
ΔH = 182.4 - 167.0 = 15.4 kcal/mol